Electron affinities of radicals, computed (gas phase, 298.15 K, from a machine-learned potential, ±0.5 kcal/mol)

radical: anion; electron affinity (kcal/mol)
- C=CC1OCCCC1[NH]: C=CC1OCCCC1[NH-]; 26.0